Conformers of COC(=O)c1ccc2nc(C(N)=O)[nH]c2c1, calculated (gas phase, atoms numbered as in the SMILES, hydrogens last, machine-learned potential, ±0.1 kcal/mol)

conformer: shape | relative energy (kcal/mol)
- 1: C1-O2-C3-O4 0°; O2-C3-C5-C6 1°; N9-C10-C11-N12 0°; C10-C11-N12-H22 179° | 0.00
- 2: C1-O2-C3-O4 0°; O2-C3-C5-C6 -180°; N9-C10-C11-N12 0°; C10-C11-N12-H22 -1° | 0.08